# Electron affinities of radicals, calculated (gas phase, 298.15 K, machine-learned potential, ±0.5 kcal/mol)

radical,anion,electron affinity (kcal/mol)
[CH2]C(=O)OC1CC(C(C)C)CO1,[CH2-]C(=O)OC1CC(C(C)C)CO1,44.0